Conformers, computed (gas phase, atoms numbered as in the SMILES, hydrogens last, from a machine-learned potential, ±0.4 kJ/mol)

CC(C)(C)c1cc(Cc2ccccc2)on1:

| conformer | shape | relative energy (kJ/mol) |
| --- | --- | --- |
| 1 | C1-C2-C5-C6 178°; C6-C7-C8-C9 -1°; C7-C8-C9-C10 -87° | 0.00 |
| 2 | C1-C2-C5-C6 11°; C6-C7-C8-C9 -3°; C7-C8-C9-C10 89° | 3.23 |
| 3 | C1-C2-C5-C6 -59°; C6-C7-C8-C9 99°; C7-C8-C9-C10 65° | 3.44 |
| 4 | C1-C2-C5-C6 -61°; C6-C7-C8-C9 -101°; C7-C8-C9-C10 108° | 3.49 |

CC(C)(C)c1cc(Cl)on1:

| conformer | shape | relative energy (kJ/mol) |
| --- | --- | --- |
| 1 | C1-C2-C5-C6 59° | 0.00 |
| 2 | C1-C2-C5-C6 1° | 3.28 |